**Geometry, calculated (isolated molecules, Å, at the energy minimum)**

37
C15H20O2
C 1.906 -0.642 2.451
O 0.991 1.465 -1.182
H -1.404 1.991 -2.492
C 1.058 0.050 -1.197
H -3.688 2.182 -3.218
H 3.064 1.559 -2.348
O 0.795 -2.122 4.035
H -2.411 0.600 0.034
H -2.924 0.696 -3.776
C -0.220 1.973 -0.634
C -3.698 0.586 -1.755
H -0.705 -1.766 -0.162
C 0.034 -1.456 0.567
C -2.455 0.944 -0.997
H 2.472 -1.424 -1.975
H -4.679 0.796 -3.665
H 2.740 -1.968 4.744
C 2.316 -0.354 -1.906
C 1.717 -1.707 5.023
H 0.201 -0.353 -1.752
C 1.944 -0.139 1.154
H 1.443 -2.237 5.928
C -0.013 -1.977 1.851
C -3.749 1.094 -3.186
H 2.641 -0.314 3.169
C -1.418 1.639 -1.466
H 4.100 0.122 -2.902
H 2.707 0.578 0.880
H -4.560 0.963 -1.198
C 3.210 0.491 -2.413
H 1.653 -0.632 5.197
C 0.922 -1.567 2.800
H -0.361 1.606 0.387
H -0.767 -2.693 2.142
H -0.068 3.051 -0.593
C 1.012 -0.533 0.201
H -3.804 -0.503 -1.746

Structure: C=C[C@H](OC/C=C/CC)c1ccc(OC)cc1

37
C15H20O2
C 1.298 -0.385 -2.397
H -0.700 1.251 -1.470
H 0.535 -4.920 0.784
C -2.800 0.776 -1.523
C 0.082 -0.656 -3.228
H 1.182 0.517 -1.793
H -1.872 -0.329 -3.842
C -1.089 -0.015 -3.157
C 0.240 -4.003 0.297
H 3.035 1.511 2.035
C -0.342 -0.116 1.164
O 1.108 2.477 3.337
C 0.800 -0.560 0.514
C 2.024 0.033 0.839
C 2.094 1.042 1.782
H 2.164 -0.247 -3.043
H -1.581 2.019 -2.777
H -0.779 -3.934 -0.063
C -0.046 2.929 4.016
C -0.290 0.898 2.122
H -0.779 3.342 3.321
H -1.199 1.218 2.605
H 2.114 -3.070 0.500
H -3.604 0.668 -2.250
H -0.507 2.123 4.591
O 1.637 -1.494 -1.568
H 0.290 3.709 4.692
H 2.920 -0.297 0.332
H -2.734 -0.157 -0.963
C 0.728 -1.689 -0.493
H -3.075 1.569 -0.829
H -1.298 -0.564 0.927
H 0.186 -1.462 -3.945
C -1.476 1.086 -2.217
C 1.094 -2.994 0.142
H -0.297 -1.753 -0.876
C 0.936 1.479 2.429

Structure: C=C[C@H](OC/C=C\CC)c1ccc(OC)cc1

30
C10H16O4
C 0.381 -1.088 -0.593
H 2.336 1.342 2.022
C 1.415 -3.040 -1.762
H 0.555 1.493 -0.946
C -1.776 1.648 0.516
H 0.618 1.365 -2.699
H -0.693 -1.042 -0.386
H -3.453 0.785 1.571
H 3.861 0.932 1.186
H -1.737 0.682 -2.841
C 1.053 -0.511 0.655
H 0.549 -3.140 0.156
C 0.182 0.929 -1.803
H -3.210 1.288 -1.107
C 2.917 0.550 1.556
C 0.794 -2.528 -0.704
C -1.314 0.968 -1.885
H -0.989 0.390 2.806
H -2.137 2.645 0.776
O 0.699 -0.404 -1.768
H 1.684 -4.085 -1.787
O -1.855 0.809 2.806
H 1.657 -2.424 -2.614
H -0.696 1.657 0.653
O 0.567 -0.593 1.760
O 2.231 0.046 0.401
C -2.146 1.305 -0.893
C -2.375 0.644 1.504
H -2.197 -0.374 1.147
H 3.077 -0.249 2.275

Structure: C=C[C@H](OC/C=C\CCO)C(=O)OC

33
C11H20O2
H -2.323 -3.835 -0.253
H -2.477 -1.343 -2.070
H -2.347 -3.016 -2.606
H -0.178 -3.237 -1.382
C 0.127 0.164 1.960
H 0.631 3.887 2.648
C 0.379 2.505 1.018
O 1.676 4.489 0.955
H 2.071 2.928 2.271
C 0.749 0.491 -2.303
H 2.242 5.085 1.447
H -0.414 -0.487 2.638
H 1.563 -1.437 -2.123
H -2.456 -2.187 0.360
H -1.135 -3.224 0.908
H -0.410 3.085 0.534
C -1.771 -2.139 -2.314
C 1.208 -0.512 1.174
H 1.945 -0.943 1.852
C -0.232 1.449 1.886
C -1.748 -2.960 0.050
H 0.996 2.076 0.231
C -0.896 -2.458 -1.108
H -1.036 1.783 2.534
C 0.813 -0.732 -1.779
H 1.420 0.809 -3.087
O 0.699 -1.616 0.437
H 1.726 0.185 0.512
H 0.009 1.206 -1.962
H -0.784 -0.434 -0.399
H -1.185 -1.814 -3.172
C -0.087 -1.233 -0.690
C 1.226 3.466 1.831

Structure: C=C[C@H](OC/C=C\CCO)C(C)C